Enthalpies of isomers, computed (gas phase, 298.15 K)

C6H12OSi (±0.4 kcal/mol):

isomer: ΔH relative to the lowest isomer listed (kcal/mol)
COC1=CCC[C@@H]1[SiH3]: 0.0
C=C[C@@H](C[SiH3])CC=O: 1.2

C14H26NOPS (±0.3 kcal/mol):

CP(C)[C@@H]1CC[C@]2(S)[C@@H](CCCC[C@H]2/C=N\O)C1: 0.0
CP(C)[C@@H]1CC[C@]2(S)[C@H](CCCC[C@@H]2/C=N/O)C1: 0.3
CP(C)[C@@H]1CC[C@@]2(S)[C@@H](CCCC[C@@H]2/C=N/O)C1: 1.4
CP(C)[C@@H]1CC[C@]2(S)[C@@H](CCCC[C@@H]2/C=N/O)C1: 2.8

C8H11N (±0.19 kcal/mol):

C#C[C@@H]1C[C@@H]1/C=C/CN: 0.0
C#C[C@@H]1C[C@H]1/C=C/CN: 0.7
C#C[C@@H]1C[C@@H]1/C=C\CN: 1.7
C#C[C@@H]1C[C@H]1/C=C\CN: 2.6

C9H13OPS (±0.5 kcal/mol):

CP(C)/C=C/[C@@H](O)c1cccs1: 0.0
CP(C)/C=C/OCc1cccs1: 6.0